# Conformers of C[Si](C)(C)[C@H](O)/C=C\CO, calculated (isolated molecules, atoms numbered as in the SMILES, hydrogens last, from a machine-learned potential, ±0.4 kJ/mol)

conformer	shape	energy above the lowest (kJ/mol)
1	C1-Si2-C5-O6 -58°; Si2-C5-O6-H21 -163°; Si2-C5-C7-C8 111°; C7-C8-C9-O10 63°; C8-C9-O10-H26 52°; hydrogen bond O6-H···O10 1.89 Å	0.00
2	C1-Si2-C5-O6 -55°; Si2-C5-O6-H21 -178°; Si2-C5-C7-C8 -96°; C7-C8-C9-O10 -133°; C8-C9-O10-H26 56°	4.17
3	C1-Si2-C5-O6 -59°; Si2-C5-O6-H21 -179°; Si2-C5-C7-C8 -102°; C7-C8-C9-O10 112°; C8-C9-O10-H26 -57°	5.08
4	C1-Si2-C5-O6 -55°; Si2-C5-O6-H21 -177°; Si2-C5-C7-C8 -98°; C7-C8-C9-O10 -139°; C8-C9-O10-H26 -173°	7.28
5	C1-Si2-C5-O6 -56°; Si2-C5-O6-H21 -179°; Si2-C5-C7-C8 93°; C7-C8-C9-O10 -133°; C8-C9-O10-H26 68°	8.58